Calculated positions (bohr), a relaxed molecule. Atoms in the order of the SMILES, hydrogens last

atom x y z
C1 7.289 -4.421 -0.874
O2 6.486 -2.247 0.519
C3 4.974 -0.715 -0.785
O4 4.291 -1.044 -2.930
O5 4.381 1.233 0.690
C6 2.605 2.997 -0.404
C7 -0.068 2.148 -0.017
C8 -1.298 2.654 2.259
C9 -3.756 1.832 2.661
C10 -5.050 0.485 0.797
C11 -7.728 -0.359 1.222
C12 -3.813 -0.013 -1.472
C13 -1.349 0.807 -1.882
H14 8.360 -3.854 -2.532
H15 8.466 -5.490 0.417
H16 5.664 -5.531 -1.460
H17 2.972 4.749 0.601
H18 3.040 3.228 -2.397
H19 -0.319 3.690 3.725
H20 -4.683 2.236 4.437
H21 -7.995 -1.032 3.147
H22 -8.241 -1.873 -0.070
H23 -9.043 1.200 0.919
H24 -4.785 -1.062 -2.935
H25 -0.401 0.381 -3.639

SMILES: COC(=O)OCc1ccc(C)cc1